## Computed conformers of NC(=O)/C=C/C(=O)CC(F)(F)F (isolated molecules, atoms numbered as in the SMILES, hydrogens last, from a machine-learned potential, ±0.1 kcal/mol)

conformer,shape,ΔE (kcal/mol)
1,H13-N1-C2-O3 3°; N1-C2-C4-C5 178°; C4-C5-C6-O7 -3°; C5-C6-C8-C9 -75°; C6-C8-C9-F10 -178°,0.00
2,H13-N1-C2-O3 1°; N1-C2-C4-C5 -180°; C4-C5-C6-O7 0°; C5-C6-C8-C9 180°; C6-C8-C9-F10 61°,0.09
3,H13-N1-C2-O3 -6°; N1-C2-C4-C5 -175°; C4-C5-C6-O7 -176°; C5-C6-C8-C9 -89°; C6-C8-C9-F10 65°,0.79
4,H13-N1-C2-O3 179°; N1-C2-C4-C5 -180°; C4-C5-C6-O7 -180°; C5-C6-C8-C9 -180°; C6-C8-C9-F10 61°,1.29
5,H13-N1-C2-O3 161°; N1-C2-C4-C5 -29°; C4-C5-C6-O7 1°; C5-C6-C8-C9 72°; C6-C8-C9-F10 56°,1.66